Bond lengths and angles, computed (isolated molecules, atoms numbered as in the SMILES, hydrogens last):

O=[N+]([O-])c1ccc(CSSCBr)cc1

bond	length (Å)
O1=N2	1.222
N2-O3	1.222
N2-C4	1.468
C4:C5	1.388
C5:C6	1.385
C6:C7	1.397
C7-C8	1.494
C8-S9	1.832
S9-S10	2.026
S10-C11	1.787
C11-Br12	1.955
C7:C13	1.394
C13:C14	1.390
C14:C4	1.384
C5-H15	1.078
C6-H16	1.082
C8-H17	1.086
C8-H18	1.091
C11-H19	1.084
C11-H20	1.086
C13-H21	1.081
C14-H22	1.078

angle	value (degrees)
O1-N2-O3	124.8
O1-N2-C4	117.6
O3-N2-C4	117.6
N2-C4-C5	118.8
N2-C4-C14	118.9
C5-C4-C14	122.4
C4-C5-C6	118.4
C5-C6-C7	120.8
C6-C7-C8	120.6
C6-C7-C13	119.4
C8-C7-C13	120.0
C7-C8-S9	113.1
C8-S9-S10	104.0
S9-S10-C11	103.1

CC(C)C(=O)/C=C/[C@@H](O)Br

bond	length (Å)
C1-C2	1.532
C2-C3	1.518
C2-C4	1.515
C4=O5	1.214
C4-C6	1.491
C6=C7	1.334
C7-C8	1.481
C8-O9	1.376
C8-Br10	1.997
C1-H11	1.090
C1-H12	1.089
C1-H13	1.089
C2-H14	1.095
C3-H15	1.089
C3-H16	1.088
C3-H17	1.088
C6-H18	1.081
C7-H19	1.082
C8-H20	1.088
O9-H21	0.960

angle	value (degrees)
C1-C2-C3	111.5
C1-C2-C4	108.6
C3-C2-C4	111.7
C2-C4-O5	122.5
C2-C4-C6	116.0
O5-C4-C6	121.6
C4-C6-C7	120.4
C6-C7-C8	123.6
C7-C8-O9	111.4
C7-C8-Br10	107.2
O9-C8-Br10	110.8

CC(C)C(=O)/C=C\[C@@H](O)Br

bond	length (Å)
C1-C2	1.534
C2-C3	1.518
C2-C4	1.513
C4=O5	1.224
C4-C6	1.478
C6=C7	1.345
C7-C8	1.492
C8-O9	1.345
C8-Br10	2.040
C1-H11	1.090
C1-H12	1.089
C1-H13	1.089
C2-H14	1.094
C3-H15	1.088
C3-H16	1.088
C3-H17	1.089
C6-H18	1.083
C7-H19	1.084
C8-H20	1.084
O9-H21	0.982

angle	value (degrees)
C1-C2-C3	111.4
C1-C2-C4	108.0
C3-C2-C4	111.7
C2-C4-O5	120.6
C2-C4-C6	115.5
O5-C4-C6	123.8
C4-C6-C7	129.0
C6-C7-C8	131.1
C7-C8-O9	119.7
C7-C8-Br10	102.1
O9-C8-Br10	112.5

CCS(=O)(=O)[C@@H]1CCCOC1

bond	length (Å)
C1-C2	1.522
C2-S3	1.778
S3=O4	1.437
S3=O5	1.438
S3-C6	1.784
C6-C7	1.525
C7-C8	1.527
C8-C9	1.517
C9-O10	1.418
O10-C11	1.411
C11-C6	1.532
C1-H12	1.088
C1-H13	1.088
C1-H14	1.087
C2-H15	1.090
C2-H16	1.088
C6-H17	1.093
C7-H18	1.090
C7-H19	1.092
C8-H20	1.092
C8-H21	1.091
C9-H22	1.087
C9-H23	1.097
C11-H24	1.086
C11-H25	1.096

angle	value (degrees)
C1-C2-S3	109.2
C2-S3-O4	107.9
C2-S3-O5	108.0
C2-S3-C6	104.7
O4-S3-O5	119.5
O4-S3-C6	107.5
O5-S3-C6	108.3
S3-C6-C7	112.7
S3-C6-C11	107.8
C7-C6-C11	110.2
C6-C7-C8	109.3
C7-C8-C9	110.2
C8-C9-O10	111.0
C9-O10-C11	111.4

COC(=O)[C@@H]1C=CCC[C@@H]1[S@](C)=O

bond	length (Å)
C1-O2	1.434
O2-C3	1.336
C3=O4	1.207
C3-C5	1.522
C5-C6	1.507
C6=C7	1.333
C7-C8	1.499
C8-C9	1.523
C9-C10	1.523
C10-S11	1.823
S11-C12	1.794
S11=O13	1.484
C10-C5	1.538
C1-H14	1.087
C1-H15	1.083
C1-H16	1.086
C5-H17	1.090
C6-H18	1.083
C7-H19	1.083
C8-H20	1.094
C8-H21	1.091
C9-H22	1.089
C9-H23	1.091
C10-H24	1.094
C12-H25	1.089
C12-H26	1.087
C12-H27	1.088

angle	value (degrees)
C1-O2-C3	114.4
O2-C3-O4	123.7
O2-C3-C5	112.6
O4-C3-C5	123.7
C3-C5-C6	112.0
C3-C5-C10	112.4
C6-C5-C10	110.8
C5-C6-C7	124.0
C6-C7-C8	123.7
C7-C8-C9	111.8
C8-C9-C10	109.9
C9-C10-S11	107.8
C9-C10-C5	112.6
S11-C10-C5	113.4

COC(=O)[C@@H]1C=CCC[C@H]1[S@](C)=O

bond	length (Å)
C1-O2	1.433
O2-C3	1.340
C3=O4	1.205
C3-C5	1.517
C5-C6	1.513
C6=C7	1.332
C7-C8	1.498
C8-C9	1.522
C9-C10	1.525
C10-S11	1.826
S11-C12	1.795
S11=O13	1.486
C10-C5	1.525
C1-H14	1.083
C1-H15	1.087
C1-H16	1.087
C5-H17	1.095
C6-H18	1.083
C7-H19	1.083
C8-H20	1.091
C8-H21	1.094
C9-H22	1.091
C9-H23	1.092
C10-H24	1.093
C12-H25	1.088
C12-H26	1.087
C12-H27	1.089

angle	value (degrees)
C1-O2-C3	114.6
O2-C3-O4	123.5
O2-C3-C5	110.8
O4-C3-C5	125.7
C3-C5-C6	106.1
C3-C5-C10	111.2
C6-C5-C10	113.1
C5-C6-C7	123.9
C6-C7-C8	122.7
C7-C8-C9	110.5
C8-C9-C10	111.0
C9-C10-S11	105.4
C9-C10-C5	112.2
S11-C10-C5	111.6